Calculated conformers (isolated molecules, atoms numbered as in the SMILES, hydrogens last, machine-learned potential, ±0.1 kcal/mol):

**C/C(=C/S(C)(=O)=O)Oc1ccccc1**

conformer	shape	energy above the lowest (kcal/mol)
1	C2-C3-S4-C5 66°; C1-C2-O8-C9 -54°; C2-O8-C9-C10 -53°	0.00
2	C2-C3-S4-C5 -56°; C1-C2-O8-C9 -49°; C2-O8-C9-C10 141°	1.39
3	C2-C3-S4-C5 -59°; C1-C2-O8-C9 -33°; C2-O8-C9-C10 -59°	1.48

**C/C(=C\S(C)(=O)=O)Oc1ccccc1**

conformer	shape	energy above the lowest (kcal/mol)
1	C2-C3-S4-C5 -90°; C1-C2-O8-C9 -178°; C2-O8-C9-C10 84°	0.00
2	C2-C3-S4-C5 102°; C1-C2-O8-C9 179°; C2-O8-C9-C10 97°	0.00
3	C2-C3-S4-C5 -98°; C1-C2-O8-C9 -38°; C2-O8-C9-C10 -51°	2.56
4	C2-C3-S4-C5 98°; C1-C2-O8-C9 -31°; C2-O8-C9-C10 122°	3.03
5	C2-C3-S4-C5 -106°; C1-C2-O8-C9 13°; C2-O8-C9-C10 77°	3.04

**CSCCO[C@]1(C)C[C@H]2CCC[C@H]2C[C@@H]1C(F)(F)F**

conformer	shape	energy above the lowest (kcal/mol)
1	C1-S2-C3-C4 93°; S2-C3-C4-O5 -66°; C3-C4-O5-C6 173°; C4-O5-C6-C7 55°; C14-C15-C16-F17 -174°	0.00
2	C1-S2-C3-C4 -75°; S2-C3-C4-O5 178°; C3-C4-O5-C6 -160°; C4-O5-C6-C7 -34°; C14-C15-C16-F17 -56°; O5 on C6 axial; C7 on C6 equatorial; C10 on C9 equatorial; C12 on C13 axial; C16 on C15 equatorial	0.18
3	C1-S2-C3-C4 77°; S2-C3-C4-O5 -174°; C3-C4-O5-C6 -116°; C4-O5-C6-C7 58°; C14-C15-C16-F17 -64°; O5 on C6 axial; C7 on C6 equatorial; C10 on C9 equatorial; C12 on C13 axial; C16 on C15 equatorial	0.53
4	C1-S2-C3-C4 163°; S2-C3-C4-O5 60°; C3-C4-O5-C6 178°; C4-O5-C6-C7 56°; C14-C15-C16-F17 -64°; O5 on C6 axial; C7 on C6 equatorial; C10 on C9 equatorial; C12 on C13 axial; C16 on C15 equatorial	0.65
5	C1-S2-C3-C4 -78°; S2-C3-C4-O5 177°; C3-C4-O5-C6 172°; C4-O5-C6-C7 58°; C14-C15-C16-F17 -175°	1.04